Computed conformers (gas phase, atoms numbered as in the SMILES, hydrogens last, ±0.4 kJ/mol)

**O=S(=O)([C@@H]1CCN[C@@H]2CCCC[C@@H]2C1)[C@@H]1CN[C@@H]2SC[C@@H]21**

conformer: shape | ΔE (kJ/mol)
- 1: O1-S2-C4-C5 -57°; O1-S2-C15-C16 52°; N7 on C8 equatorial; C14 on C13 axial | 0.00
- 2: O1-S2-C4-C5 43°; O1-S2-C15-C16 168°; N7 on C8 axial; C14 on C13 equatorial | 6.08
- 3: O1-S2-C4-C5 54°; O1-S2-C15-C16 166°; N7 on C8 axial; C14 on C13 equatorial | 11.07
- 4: O1-S2-C4-C5 -59°; O1-S2-C15-C16 149°; N7 on C8 axial; C14 on C13 equatorial | 15.78
- 5: O1-S2-C4-C5 71°; O1-S2-C15-C16 -80°; N7 on C8 axial; C14 on C13 equatorial | 19.57

**CSC(=C=O)CB(O)O**

- 1: C1-S2-C3-C4 105°; S2-C3-C6-B7 -54°; C3-C6-B7-O8 -153°; C6-B7-O8-H15 -177°; C6-B7-O9-H16 0° | 0.00
- 2: C1-S2-C3-C4 -100°; S2-C3-C6-B7 66°; C3-C6-B7-O8 22°; C6-B7-O8-H15 -5°; C6-B7-O9-H16 -178° | 4.48
- 3: C1-S2-C3-C4 90°; S2-C3-C6-B7 41°; C3-C6-B7-O8 140°; C6-B7-O8-H15 176°; C6-B7-O9-H16 3° | 5.19